Calculated bonds broken and formed (isolated molecules, 298.15 K, bond dissociation enthalpies in kJ/mol, from a machine-learned potential, ±2 kJ/mol)

OCc1cccc(C=CCF)c1 + [H][H] → C=CCF + OCc1ccccc1; broken C-C in OCc1cccc(C=CCF)c1 489.3, H-H in [H][H] 435.4; formed C-H in C=CCF 467.2, C-H in OCc1ccccc1 470.7; ΔH 924.7 - 937.9 = -13.2 kJ/mol